# Conformers, computed (isolated molecules, atoms numbered as in the SMILES, hydrogens last, ±0.1 kcal/mol)

## CS(=O)(=O)C(F)(F)[C@@H]1CC[C@@H]2CCOC[C@@H]2[C@H]1C(=O)O

{"conformer": "1", "shape": "C1-S2-C5-F6 46°; S2-C5-C8-C9 49°; C16-C17-C18-O19 91°; C17-C18-O20-H38 176°", "delta_e_kcal_per_mol": 0.00}
{"conformer": "2", "shape": "C1-S2-C5-F6 -173°; S2-C5-C8-C9 -177°; C16-C17-C18-O19 100°; C17-C18-O20-H38 179°", "delta_e_kcal_per_mol": 0.64}
{"conformer": "3", "shape": "C1-S2-C5-F6 72°; S2-C5-C8-C9 -62°; C16-C17-C18-O19 66°; C17-C18-O20-H38 178°", "delta_e_kcal_per_mol": 1.03}
{"conformer": "4", "shape": "C1-S2-C5-F6 70°; S2-C5-C8-C9 -59°; C16-C17-C18-O19 -107°; C17-C18-O20-H38 -179°", "delta_e_kcal_per_mol": 1.38}
{"conformer": "5", "shape": "C1-S2-C5-F6 56°; S2-C5-C8-C9 -169°; C16-C17-C18-O19 -78°; C17-C18-O20-H38 -180°", "delta_e_kcal_per_mol": 3.10}

## CS(=O)(=O)C(F)(F)[C@@H]1CC[C@@H]2CCOC[C@H]2[C@H]1C(=O)O

{"conformer": "1", "shape": "C1-S2-C5-F6 -63°; S2-C5-C8-C9 -168°; C16-C17-C18-O19 21°; C17-C18-O20-H38 -178°; C5 on C8 axial; C12 on C11 equatorial; C15 on C16 equatorial; C18 on C17 axial; C10 on C11 equatorial; C17 on C16 equatorial", "delta_e_kcal_per_mol": 0.00}
{"conformer": "2", "shape": "C1-S2-C5-F6 -45°; S2-C5-C8-C9 -65°; C16-C17-C18-O19 80°; C17-C18-O20-H38 178°", "delta_e_kcal_per_mol": 1.61}
{"conformer": "3", "shape": "C1-S2-C5-F6 -60°; S2-C5-C8-C9 -172°; C16-C17-C18-O19 96°; C17-C18-O20-H38 -179°", "delta_e_kcal_per_mol": 2.69}
{"conformer": "4", "shape": "C1-S2-C5-F6 44°; S2-C5-C8-C9 -84°; C16-C17-C18-O19 89°; C17-C18-O20-H38 179°", "delta_e_kcal_per_mol": 2.84}
{"conformer": "5", "shape": "C1-S2-C5-F6 -137°; S2-C5-C8-C9 -67°; C16-C17-C18-O19 80°; C17-C18-O20-H38 179°", "delta_e_kcal_per_mol": 4.57}

## CS(=O)(=O)C(F)(F)[C@@H]1CC[C@H]2CCOC[C@@H]2[C@H]1C(=O)O

{"conformer": "1", "shape": "C1-S2-C5-F6 46°; S2-C5-C8-C9 -158°; C16-C17-C18-O19 71°; C17-C18-O20-H38 -177°; C5 on C8 equatorial; C12 on C11 equatorial; C15 on C16 equatorial; C18 on C17 equatorial; C10 on C11 equatorial; C17 on C16 equatorial", "delta_e_kcal_per_mol": 0.00}
{"conformer": "2", "shape": "C1-S2-C5-F6 -26°; S2-C5-C8-C9 -65°; C16-C17-C18-O19 -106°; C17-C18-O20-H38 -179°; C5 on C8 equatorial; C12 on C11 equatorial; C15 on C16 equatorial; C18 on C17 equatorial; C10 on C11 equatorial; C17 on C16 equatorial", "delta_e_kcal_per_mol": 0.46}
{"conformer": "3", "shape": "C1-S2-C5-F6 -44°; S2-C5-C8-C9 -54°; C16-C17-C18-O19 84°; C17-C18-O20-H38 178°", "delta_e_kcal_per_mol": 2.18}
{"conformer": "4", "shape": "C1-S2-C5-F6 -42°; S2-C5-C8-C9 -62°; C16-C17-C18-O19 65°; C17-C18-O20-H38 178°", "delta_e_kcal_per_mol": 2.66}

## C=CO[C@@H](N)/C=C\C(C)C

{"conformer": "1", "shape": "C1-C2-O3-C4 1°; C2-O3-C4-N5 73°; O3-C4-N5-H15 68°; O3-C4-C6-C7 166°; C6-C7-C8-C9 109°", "delta_e_kcal_per_mol": 0.00}
{"conformer": "2", "shape": "C1-C2-O3-C4 4°; C2-O3-C4-N5 160°; O3-C4-N5-H15 67°; O3-C4-C6-C7 135°; C6-C7-C8-C9 -130°", "delta_e_kcal_per_mol": 0.21}
{"conformer": "3", "shape": "C1-C2-O3-C4 174°; C2-O3-C4-N5 168°; O3-C4-N5-H15 66°; O3-C4-C6-C7 117°; C6-C7-C8-C9 -122°", "delta_e_kcal_per_mol": 1.30}
{"conformer": "4", "shape": "C1-C2-O3-C4 177°; C2-O3-C4-N5 167°; O3-C4-N5-H15 -54°; O3-C4-C6-C7 115°; C6-C7-C8-C9 -127°", "delta_e_kcal_per_mol": 1.30}
{"conformer": "5", "shape": "C1-C2-O3-C4 165°; C2-O3-C4-N5 -68°; O3-C4-N5-H15 70°; O3-C4-C6-C7 60°; C6-C7-C8-C9 -109°", "delta_e_kcal_per_mol": 1.66}